Conformers (computed, isolated molecules, atoms numbered as in the SMILES, hydrogens last, from a machine-learned potential, ±0.1 kcal/mol)

C=C(CO/C=C/c1cccs1)SC

conformer  shape                                                                                       energy above the lowest (kcal/mol)
1          C1-C2-C3-O4 123°; C2-C3-O4-C5 178°; C3-O4-C5-C6 0°; C5-C6-C7-C8 177°; C1-C2-S12-C13 150°    0.00
2          C1-C2-C3-O4 -7°; C2-C3-O4-C5 -80°; C3-O4-C5-C6 6°; C5-C6-C7-C8 -172°; C1-C2-S12-C13 -135°   0.12
3          C1-C2-C3-O4 10°; C2-C3-O4-C5 79°; C3-O4-C5-C6 -5°; C5-C6-C7-C8 177°; C1-C2-S12-C13 138°     0.12
4          C1-C2-C3-O4 -11°; C2-C3-O4-C5 -179°; C3-O4-C5-C6 -1°; C5-C6-C7-C8 178°; C1-C2-S12-C13 113°  0.17
5          C1-C2-C3-O4 104°; C2-C3-O4-C5 178°; C3-O4-C5-C6 1°; C5-C6-C7-C8 -174°; C1-C2-S12-C13 -147°  0.19

C=C(CO/C=C\c1cccs1)SC

conformer  shape                                                                                          energy above the lowest (kcal/mol)
1          C1-C2-C3-O4 -120°; C2-C3-O4-C5 65°; C3-O4-C5-C6 -169°; C5-C6-C7-C8 -9°; C1-C2-S12-C13 134°     0.00
2          C1-C2-C3-O4 -106°; C2-C3-O4-C5 -160°; C3-O4-C5-C6 177°; C5-C6-C7-C8 -178°; C1-C2-S12-C13 147°  0.04
3          C1-C2-C3-O4 106°; C2-C3-O4-C5 160°; C3-O4-C5-C6 -170°; C5-C6-C7-C8 -7°; C1-C2-S12-C13 -150°    0.78
4          C1-C2-C3-O4 105°; C2-C3-O4-C5 166°; C3-O4-C5-C6 -175°; C5-C6-C7-C8 -5°; C1-C2-S12-C13 -149°    0.79
5          C1-C2-C3-O4 -11°; C2-C3-O4-C5 172°; C3-O4-C5-C6 174°; C5-C6-C7-C8 -4°; C1-C2-S12-C13 124°      1.31

C/C=C/[C@@H](O)SC

conformer  shape                                                  energy above the lowest (kcal/mol)
1          C2-C3-C4-O5 -6°; C3-C4-O5-H14 173°; C3-C4-S6-C7 -58°   0.00
2          C2-C3-C4-O5 2°; C3-C4-O5-H14 67°; C3-C4-S6-C7 170°     0.36
3          C2-C3-C4-O5 119°; C3-C4-O5-H14 65°; C3-C4-S6-C7 176°   1.22
4          C2-C3-C4-O5 -133°; C3-C4-O5-H14 62°; C3-C4-S6-C7 173°  1.35
5          C2-C3-C4-O5 130°; C3-C4-O5-H14 171°; C3-C4-S6-C7 -55°  1.47

17
C/C=C/[C@@H](O)SC conformer 1, 0.00 kcal/mol
C -1.232 2.334 -0.038
C -0.486 1.157 0.502
C 0.637 0.682 -0.034
C 1.388 -0.500 0.483
O 0.814 -0.936 1.692
S 1.476 -1.834 -0.757
C -0.283 -2.108 -1.037
H -1.308 3.123 0.711
H -2.251 2.056 -0.310
H -0.742 2.744 -0.920
H -0.883 0.670 1.383
H 1.065 1.142 -0.918
H 2.441 -0.234 0.621
H 1.248 -1.760 1.928
H -0.737 -1.245 -1.516
H -0.361 -2.973 -1.691
H -0.786 -2.319 -0.097

17
C/C=C/[C@@H](O)SC conformer 2, 0.36 kcal/mol
C -1.625 2.562 1.043
C -0.561 1.533 0.841
C -0.500 0.719 -0.211
C 0.564 -0.319 -0.413
O 1.499 -0.397 0.633
S -0.273 -1.906 -0.707
C 1.157 -2.873 -1.222
H -1.191 3.560 1.115
H -2.166 2.383 1.973
H -2.341 2.556 0.224
H 0.214 1.466 1.597
H -1.250 0.777 -0.992
H 1.148 -0.092 -1.306
H 1.030 -0.728 1.406
H 1.920 -2.861 -0.449
H 0.814 -3.893 -1.377
H 1.562 -2.487 -2.155

17
C/C=C/[C@@H](O)SC conformer 3, 1.22 kcal/mol
C -1.378 -2.488 1.512
C -1.028 -1.105 1.069
C 0.086 -0.782 0.414
C 0.411 0.611 -0.020
O 1.608 1.098 0.555
S 0.478 0.624 -1.836
C 0.761 2.385 -2.091
H -2.306 -2.821 1.047
H -1.531 -2.522 2.591
H -0.592 -3.194 1.253
H -1.740 -0.319 1.300
H 0.817 -1.546 0.168
H -0.367 1.301 0.303
H 2.329 0.559 0.216
H -0.098 2.962 -1.756
H 1.654 2.706 -1.565
H 0.895 2.533 -3.160

17
C/C=C/[C@@H](O)SC conformer 4, 1.35 kcal/mol
C -2.216 -1.615 -1.524
C -1.153 -1.045 -0.642
C -0.432 0.033 -0.948
C 0.641 0.665 -0.111
O 0.466 2.070 -0.050
S 0.734 -0.079 1.539
C 2.226 0.761 2.098
H -1.978 -2.642 -1.803
H -3.175 -1.639 -1.007
H -2.329 -1.029 -2.434
H -0.968 -1.560 0.294
H -0.609 0.553 -1.884
H 1.614 0.533 -0.585
H -0.381 2.228 0.378
H 3.090 0.431 1.527
H 2.104 1.837 2.008
H 2.366 0.497 3.143

C/C=C\[C@@H](O)SC

conformer  shape                                                   energy above the lowest (kcal/mol)
1          C2-C3-C4-O5 158°; C3-C4-O5-H14 173°; C3-C4-S6-C7 -51°   0.00
2          C2-C3-C4-O5 150°; C3-C4-O5-H14 66°; C3-C4-S6-C7 177°    0.04
3          C2-C3-C4-O5 70°; C3-C4-O5-H14 54°; C3-C4-S6-C7 175°     0.54
4          C2-C3-C4-O5 -24°; C3-C4-O5-H14 175°; C3-C4-S6-C7 -59°   0.61
5          C2-C3-C4-O5 132°; C3-C4-O5-H14 -59°; C3-C4-S6-C7 -180°  1.92

17
C/C=C\[C@@H](O)SC conformer 1, 0.00 kcal/mol
C -0.877 1.458 -1.728
C 0.183 0.405 -1.673
C 0.272 -0.582 -0.780
C -0.689 -0.841 0.337
O -0.535 -2.200 0.693
S -0.461 0.263 1.769
C 1.306 0.045 2.042
H -0.437 2.446 -1.582
H -1.361 1.464 -2.705
H -1.637 1.324 -0.963
H 0.955 0.462 -2.432
H 1.093 -1.286 -0.832
H -1.717 -0.635 0.028
H -1.063 -2.350 1.482
H 1.538 0.517 2.994
H 1.880 0.523 1.252
H 1.550 -1.013 2.097

17
C/C=C\[C@@H](O)SC conformer 2, 0.04 kcal/mol
C -1.923 -1.529 0.248
C -1.123 -1.498 -1.015
C 0.030 -0.854 -1.201
C 0.754 -0.042 -0.169
O 2.152 -0.052 -0.366
S 0.067 1.641 -0.212
C 1.008 2.360 1.148
H -2.870 -1.008 0.107
H -2.158 -2.555 0.528
H -1.408 -1.051 1.078
H -1.537 -2.040 -1.857
H 0.508 -0.886 -2.174
H 0.608 -0.442 0.832
H 2.328 0.401 -1.196
H 0.763 3.418 1.182
H 2.073 2.238 0.975
H 0.729 1.897 2.092

17
C/C=C\[C@@H](O)SC conformer 3, 0.54 kcal/mol
C 0.475 -1.591 -2.029
C 0.909 -0.163 -1.956
C 0.683 0.675 -0.940
C -0.050 0.285 0.315
O 0.688 -0.599 1.139
S -0.501 1.816 1.173
C -1.461 1.099 2.517
H -0.170 -1.749 -2.894
H 1.340 -2.243 -2.155
H -0.051 -1.906 -1.133
H 1.461 0.218 -2.808
H 1.057 1.691 -0.996
H -0.967 -0.255 0.087
H 1.543 -0.189 1.303
H -1.696 1.902 3.210
H -0.873 0.340 3.025
H -2.386 0.667 2.142

17
C/C=C\[C@@H](O)SC conformer 4, 0.61 kcal/mol
C 1.016 1.687 -0.278
C 1.259 0.361 -0.927
C 0.947 -0.867 -0.501
C 0.249 -1.299 0.749
O 0.378 -0.343 1.776
S -1.494 -1.727 0.420
C -2.079 -0.160 -0.246
H 0.436 2.323 -0.951
H 0.494 1.599 0.666
H 1.964 2.199 -0.106
H 1.761 0.407 -1.888
H 1.189 -1.700 -1.150
H 0.668 -2.260 1.064
H -0.153 -0.653 2.514
H -3.138 -0.286 -0.454
H -1.553 0.081 -1.167
H -1.945 0.639 0.479